Bond dissociation enthalpies (computed, isolated molecules, 298.15 K, ±2 kJ/mol)

Fc1ccc(C(F)(F)F)s1

bond,radicals formed,bond dissociation enthalpy (kJ/mol)
C-F,[F] (fluorine atom) + FC(F)(F)c1cc[c]s1,519
C-C,Fc1cc[c]s1 + F[C](F)F,474
C-F,F[C](F)c1ccc(F)s1 + [F] (fluorine atom),492
C-H,Fc1[c]cc(C(F)(F)F)s1 + [H] (hydrogen atom),496
C-H,Fc1c[c]c(C(F)(F)F)s1 + [H] (hydrogen atom),490

CSC1COC(N(C)C)C1

bond,radicals formed,bond dissociation enthalpy (kJ/mol)
C-S,[CH3] (methyl radical) + CN(C)C1CC([S])CO1,301
C-S,C[S] + CN(C)C1C[CH]CO1,298
C-N,CSC1C[CH]OC1 + C[N]C,335
C-N,C[N]C1CC(SC)CO1 + [CH3] (methyl radical),339
C-H,[CH2]SC1COC(N(C)C)C1 + [H] (hydrogen atom),393
C-H,CS[C]1COC(N(C)C)C1 + [H] (hydrogen atom),385
C-H,CSC1[CH]OC(N(C)C)C1 + [H] (hydrogen atom),389
C-H,CSC1CO[C](N(C)C)C1 + [H] (hydrogen atom),388
C-H,[CH2]N(C)C1CC(SC)CO1 + [H] (hydrogen atom),393
C-H,CSC1[CH]C(N(C)C)OC1 + [H] (hydrogen atom),412

CSCCCC(C)=O

bond,radicals formed,bond dissociation enthalpy (kJ/mol)
C-S,[CH3] (methyl radical) + CC(=O)CCC[S],310
C-S,C[S] + [CH2]CCC(C)=O,312
C-C,[CH2]SC + [CH2]CC(C)=O,349
C-C,[CH2]CSC + [CH2]C(C)=O,355
C-C,[CH2]CCSC + C[C]=O (acetyl radical),358
C-C,CSCCC[C]=O + [CH3] (methyl radical),359
C-H,[CH2]SCCCC(C)=O + [H] (hydrogen atom),393
C-H,CS[CH]CCC(C)=O + [H] (hydrogen atom),393
C-H,CSC[CH]CC(C)=O + [H] (hydrogen atom),411
C-H,CSCC[CH]C(C)=O + [H] (hydrogen atom),386
C-H,[CH2]C(=O)CCCSC + [H] (hydrogen atom),404